Distorted molecules, calculated positions (Å) and forces (eV/Å, ±0.009). Atoms in the order of the SMILES, hydrogens last

CN(/C=C\Oc1ccccc1)CCO:

Energy above the relaxed shape: 0.580 eV

atom x y z Fx Fy Fz
C1 1.271 -1.065 0.802 -1.622 0.904 -0.619
N2 1.988 -0.087 0.047 1.551 2.278 -0.841
C3 1.267 0.944 -0.631 -0.599 -3.128 1.213
C4 0.025 0.907 -1.086 -1.566 -0.258 -0.470
O5 -0.808 -0.199 -1.055 0.212 -0.175 0.307
C6 -2.110 -0.017 -0.652 0.283 -2.232 -1.517
C7 -2.997 -1.086 -1.002 0.939 0.756 0.317
C8 -4.312 -0.993 -0.617 0.092 0.771 0.173
C9 -4.770 0.157 0.067 0.284 -0.989 -0.886
C10 -3.887 1.167 0.330 -0.715 0.094 0.667
C11 -2.558 1.074 -0.002 1.829 2.573 0.979
C12 3.186 0.467 0.778 -1.642 0.970 -0.053
C13 4.358 -0.446 0.733 -1.587 -1.823 -0.424
O14 4.679 -0.700 -0.607 1.980 0.121 0.385
H15 1.956 -1.724 1.220 1.152 -1.066 1.025
H16 0.655 -1.635 0.127 -0.348 -0.165 -0.073
H17 0.622 -0.597 1.560 0.163 -0.225 0.047
H18 1.745 1.815 -0.864 1.633 1.927 -0.337
H19 -0.423 1.719 -1.645 0.333 0.238 0.109
H20 -2.615 -1.937 -1.560 -0.037 0.234 0.170
H21 -4.978 -1.776 -0.894 -0.493 -0.410 -0.023
H22 -5.803 0.256 0.300 -0.561 0.030 0.284
H23 -4.237 2.006 0.884 -0.130 0.625 0.181
H24 -1.821 1.907 0.284 -1.271 -1.380 -0.489
H25 3.466 1.440 0.329 -0.178 -0.610 -0.007
H26 2.870 0.700 1.801 0.179 -0.108 0.188
H27 5.177 0.013 1.193 1.285 0.554 0.672
H28 4.120 -1.408 1.269 0.315 0.759 -0.319
H29 3.887 -0.866 -1.070 -1.482 -0.264 -0.656

C/C=C(/C1CC1)[C@@H]1CO1:

Energy above the relaxed shape: 0.333 eV

atom x y z Fx Fy Fz
C1 -1.896 -1.224 -1.108 -0.020 0.017 -0.030
C2 -1.301 -0.209 -0.183 0.030 -0.050 -0.028
C3 -0.003 -0.056 0.098 -0.254 -0.203 0.153
C4 0.534 1.030 0.958 -0.567 -1.151 0.023
C5 -0.222 2.296 1.214 -1.425 -0.014 0.296
C6 0.892 2.274 0.276 4.825 2.412 2.143
C7 1.055 -0.939 -0.472 0.019 0.042 -0.012
C8 1.092 -2.380 -0.230 0.005 0.022 0.002
O9 1.963 -1.503 0.485 0.002 -0.015 0.005
H10 -2.650 -1.822 -0.594 0.013 0.004 0.005
H11 -2.401 -0.729 -1.940 -0.001 -0.011 0.003
H12 -1.148 -1.894 -1.522 -0.002 0.002 -0.003
H13 -2.000 0.477 0.281 -0.009 0.001 0.023
H14 1.171 0.680 1.759 0.124 0.101 -0.114
H15 -0.131 2.743 2.192 0.134 0.101 -0.130
H16 -1.188 2.420 0.749 -0.167 -0.147 0.208
H17 1.887 2.783 0.675 -2.104 -1.055 -0.955
H18 0.800 2.427 -0.746 -0.597 -0.036 -1.601
H19 1.562 -0.563 -1.357 -0.001 -0.012 0.008
H20 0.307 -2.825 0.368 -0.008 -0.001 0.005
H21 1.584 -3.032 -0.941 0.002 -0.008 -0.002